# Conformers of C[Si](C)(C)[C@H](O)C(=O)CBr, computed (isolated molecules, atoms numbered as in the SMILES, hydrogens last, from a machine-learned potential, ±0.4 kJ/mol)

| conformer | shape | energy above the lowest (kJ/mol) |
| --- | --- | --- |
| 1 | C1-Si2-C5-O6 -58°; Si2-C5-O6-H21 -115°; Si2-C5-C7-O8 102°; C5-C7-C9-Br10 -80°; hydrogen bond O6-H···O8 2.03 Å | 0.0 |
| 2 | C1-Si2-C5-O6 -52°; Si2-C5-O6-H21 176°; Si2-C5-C7-O8 -69°; C5-C7-C9-Br10 79° | 3.4 |
| 3 | C1-Si2-C5-O6 -153°; Si2-C5-O6-H21 25°; Si2-C5-C7-O8 -55°; C5-C7-C9-Br10 -81° | 13.6 |